**Bond lengths and angles of Sc1ccc2nc[nH]c2c1, calculated (gas phase, atoms numbered as in the SMILES, hydrogens last)**

{"bond": "S1-C2", "length_angstrom": 1.770}
{"bond": "C2:C3", "length_angstrom": 1.410}
{"bond": "C3:C4", "length_angstrom": 1.383}
{"bond": "C4:C5", "length_angstrom": 1.396}
{"bond": "C5:N6", "length_angstrom": 1.387}
{"bond": "N6:C7", "length_angstrom": 1.304}
{"bond": "C7:N8", "length_angstrom": 1.370}
{"bond": "N8:C9", "length_angstrom": 1.377}
{"bond": "C9:C10", "length_angstrom": 1.393}
{"bond": "C10:C2", "length_angstrom": 1.388}
{"bond": "C9:C5", "length_angstrom": 1.403}

{"angle": "S1-C2-C3", "value_degrees": 121.0}
{"angle": "S1-C2-C10", "value_degrees": 117.6}
{"angle": "C3-C2-C10", "value_degrees": 121.3}
{"angle": "C2-C3-C4", "value_degrees": 121.4}
{"angle": "C3-C4-C5", "value_degrees": 118.1}
{"angle": "C4-C5-N6", "value_degrees": 129.8}
{"angle": "C4-C5-C9", "value_degrees": 119.7}
{"angle": "N6-C5-C9", "value_degrees": 110.5}
{"angle": "C5-N6-C7", "value_degrees": 104.4}
{"angle": "N6-C7-N8", "value_degrees": 113.7}
{"angle": "C7-N8-C9", "value_degrees": 106.7}
{"angle": "N8-C9-C10", "value_degrees": 132.4}
{"angle": "N8-C9-C5", "value_degrees": 104.7}
{"angle": "C10-C9-C5", "value_degrees": 122.9}